Heats of reaction (computed, gas phase, 298.15 K, from a machine-learned potential, ±0.7 kcal/mol)

| reaction | type | ΔH (kcal/mol) |
| --- | --- | --- |
| CC(C)(C)C1CCCC(F)N1 + ClCl → CC(C)(CCl)C1CCCC(F)N1 + Cl | chlorination of a saturated carbon | -27.2 |
| CC(C)(C)C1CCCC(N)N1 + ClCl → CC(C)(CCl)C1CCCC(N)N1 + Cl | chlorination of a saturated carbon | -28.6 |
| CC(C)(C)C1CCCC(S)N1 + ClCl → CC(C)(C)C1CC(Cl)CC(S)N1 + Cl | chlorination of a saturated carbon | -31.4 |
| CC(C)(C)C1CCCC([N+](=O)[O-])N1 + ClCl → CC(C)(C)C1CCC(Cl)C([N+](=O)[O-])N1 + Cl | chlorination of a saturated carbon | -28.4 |